Electron affinities of radicals (calculated, isolated molecules, 298.15 K, from a machine-learned potential, ±0.5 kcal/mol)

radical,anion,electron affinity (kcal/mol)
CSC1CC(C[NH])CO1,CSC1CC(C[NH-])CO1,25.9
CSC1C[C](C=O)CO1,CSC1C[C-](C=O)CO1,46.6